Heats of reaction (calculated, isolated molecules, 298.15 K, ±2 kJ/mol):

reaction: type | heat of reaction (kJ/mol)
O=[N+]([O-])NC=CC1CC=CCC1 ⇌ C=CC=CN[N+](=O)[O-] + C=CC=C: reverse of the Diels-Alder reaction with 1,3-butadiene | 148
C=C + CC=CN[N+](=O)[O-] ⇌ C=CC=CN[N+](=O)[O-] + C: reverse of the exchange of groups with methane | -37
O=[N+]([O-])NC=CCCO ⇌ C=CC=CN[N+](=O)[O-] + O: reverse of the addition of water to the C=C bond | 34
O=[N+]([O-])NC=CCCCl ⇌ C=CC=CN[N+](=O)[O-] + Cl: reverse of the addition of hydrogen chloride to the C=C bond | 49
C=CCC(Br)N[N+](=O)[O-] ⇌ C=CC=CN[N+](=O)[O-] + Br: reverse of the addition of hydrogen bromide to the C=C bond | 49
O=[N+]([O-])NC=CCCBr ⇌ C=CC=CN[N+](=O)[O-] + Br: reverse of the addition of hydrogen bromide to the C=C bond | 58
C=CC + C=CN[N+](=O)[O-] ⇌ C=CC=CN[N+](=O)[O-] + C: reverse of the exchange of groups with methane | -34
C=CC(Br)C(Br)N[N+](=O)[O-] ⇌ C=CC=CN[N+](=O)[O-] + BrBr: reverse of the addition of bromine to the C=C bond | 89
C=CCC(Br)OC ⇌ C=CC=COC + Br: reverse of the addition of hydrogen bromide to the C=C bond | 57
COC=CC1CC=CCC1 ⇌ C=CC=COC + C=CC=C: reverse of the Diels-Alder reaction with 1,3-butadiene | 148
CCC=COC ⇌ C=CC=COC + [H][H]: reverse of the hydrogenation of the C=C bond | 107
COC=CC(C)Cl ⇌ C=CC=COC + Cl: reverse of the addition of hydrogen chloride to the C=C bond | 55
COC=CC(C)Br ⇌ C=CC=COC + Br: reverse of the addition of hydrogen bromide to the C=C bond | 64
COC=CC(Br)CBr ⇌ C=CC=COC + BrBr: reverse of the addition of bromine to the C=C bond | 108
C=CCCOC ⇌ C=CC=COC + [H][H]: reverse of the hydrogenation of the C=C bond | 88
COC=CCCO ⇌ C=CC=COC + O: reverse of the addition of water to the C=C bond | 22
C=CC(Br)C(Br)OC(F)(F)F ⇌ C=CC=COC(F)(F)F + BrBr: reverse of the addition of bromine to the C=C bond | 87
C=CC + C=COC(F)(F)F ⇌ C=CC=COC(F)(F)F + C: reverse of the exchange of groups with methane | -33
C=CC1CC=CCC1OC(F)(F)F ⇌ C=CC=COC(F)(F)F + C=CC=C: reverse of the Diels-Alder reaction with 1,3-butadiene | 160
FC(F)(F)OC=CCCBr ⇌ C=CC=COC(F)(F)F + Br: reverse of the addition of hydrogen bromide to the C=C bond | 55
FC(F)(F)OC=CC1CC=CCC1 ⇌ C=CC=COC(F)(F)F + C=CC=C: reverse of the Diels-Alder reaction with 1,3-butadiene | 151
C=CCCOC(F)(F)F ⇌ C=CC=COC(F)(F)F + [H][H]: reverse of the hydrogenation of the C=C bond | 108
CC(Br)C=COC(F)(F)F ⇌ C=CC=COC(F)(F)F + Br: reverse of the addition of hydrogen bromide to the C=C bond | 62
FC(F)(F)OC1C=CCCC1 ⇌ C=CC=COC(F)(F)F + C=C: reverse of the Diels-Alder reaction with ethylene | 175
O=NOC=CC(Br)CBr ⇌ C=CC=CON=O + BrBr: reverse of the addition of bromine to the C=C bond | 104
C=CC1CC=CCC1ON=O ⇌ C=CC=CON=O + C=CC=C: reverse of the Diels-Alder reaction with 1,3-butadiene | 155
C=CCCON=O ⇌ C=CC=CON=O + [H][H]: reverse of the hydrogenation of the C=C bond | 100
CCC=CON=O ⇌ C=CC=CON=O + [H][H]: reverse of the hydrogenation of the C=C bond | 110
C=CC(Br)C(Br)ON=O ⇌ C=CC=CON=O + BrBr: reverse of the addition of bromine to the C=C bond | 92
CC(Cl)C=CON=O ⇌ C=CC=CON=O + Cl: reverse of the addition of hydrogen chloride to the C=C bond | 53
C=CC(Cl)CON=O ⇌ C=CC=CON=O + Cl: reverse of the addition of hydrogen chloride to the C=C bond | 37
O=NOC=CC1CC=CCC1 ⇌ C=CC=CON=O + C=CC=C: reverse of the Diels-Alder reaction with 1,3-butadiene | 150
CCC=CP(=O)(O)O ⇌ C=CC=CP(=O)(O)O + [H][H]: reverse of the hydrogenation of the C=C bond | 113
C=CCC(Br)P(=O)(O)O ⇌ C=CC=CP(=O)(O)O + Br: reverse of the addition of hydrogen bromide to the C=C bond | 40
C=CC + C=CP(=O)(O)O ⇌ C=CC=CP(=O)(O)O + C: reverse of the exchange of groups with methane | -39
O=P(O)(O)C=CC1CC=CCC1 ⇌ C=CC=CP(=O)(O)O + C=CC=C: reverse of the Diels-Alder reaction with 1,3-butadiene | 152
O=P(O)(O)C=CCCO ⇌ C=CC=CP(=O)(O)O + O: reverse of the addition of water to the C=C bond | 22
O=P(O)(O)C1C=CCCC1 ⇌ C=CC=CP(=O)(O)O + C=C: reverse of the Diels-Alder reaction with ethylene | 167
C=CC(Cl)CP(=O)(O)O ⇌ C=CC=CP(=O)(O)O + Cl: reverse of the addition of hydrogen chloride to the C=C bond | 48
C=CC1CC=CCC1P(=O)(O)O ⇌ C=CC=CP(=O)(O)O + C=CC=C: reverse of the Diels-Alder reaction with 1,3-butadiene | 153
C=CC=CSCCl + Cl ⇌ C=CC=CSC + ClCl: reverse of the chlorination of a saturated carbon | 111
C=CCC(Br)SC ⇌ C=CC=CSC + Br: reverse of the addition of hydrogen bromide to the C=C bond | 49
CSC=CC1CC=CCC1 ⇌ C=CC=CSC + C=CC=C: reverse of the Diels-Alder reaction with 1,3-butadiene | 149
CCC=CSC ⇌ C=CC=CSC + [H][H]: reverse of the hydrogenation of the C=C bond | 110
CSC=CC(C)Cl ⇌ C=CC=CSC + Cl: reverse of the addition of hydrogen chloride to the C=C bond | 54
C=CCCSC ⇌ C=CC=CSC + [H][H]: reverse of the hydrogenation of the C=C bond | 98
C=CC=CS(C)=O + O ⇌ C=CC=CSC + OO: reverse of the oxidation of the sulfur atom with hydrogen peroxide | 213
CC(Br)C=C[Si](C)(C)C ⇌ C=CC=C[Si](C)(C)C + Br: reverse of the addition of hydrogen bromide to the C=C bond | 67
CC(O)C=C[Si](C)(C)C ⇌ C=CC=C[Si](C)(C)C + O: reverse of the addition of water to the C=C bond | 38
C=CC1CC=CCC1[Si](C)(C)C ⇌ C=CC=C[Si](C)(C)C + C=CC=C: reverse of the Diels-Alder reaction with 1,3-butadiene | 140
C=CCC(Cl)[Si](C)(C)C ⇌ C=CC=C[Si](C)(C)C + Cl: reverse of the addition of hydrogen chloride to the C=C bond | 43
C=CCC[Si](C)(C)C ⇌ C=CC=C[Si](C)(C)C + [H][H]: reverse of the hydrogenation of the C=C bond | 103
C=CC(Cl)C[Si](C)(C)C ⇌ C=CC=C[Si](C)(C)C + Cl: reverse of the addition of hydrogen chloride to the C=C bond | 50
C[Si](C)(C)C1C=CCCC1 ⇌ C=CC=C[Si](C)(C)C + C=C: reverse of the Diels-Alder reaction with ethylene | 162
C[Si](C)(C)C=CC1CC=CCC1 ⇌ C=CC=C[Si](C)(C)C + C=CC=C: reverse of the Diels-Alder reaction with 1,3-butadiene | 154
CC(Br)C=Cc1ccco1 ⇌ C=CC=Cc1ccco1 + Br: reverse of the addition of hydrogen bromide to the C=C bond | 61
C=CC=Cc1occc1[N+](=O)[O-] + O ⇌ C=CC=Cc1ccco1 + O[N+](=O)[O-]: reverse of the nitration of the aromatic ring with nitric acid | 117
CCC=Cc1ccco1 ⇌ C=CC=Cc1ccco1 + [H][H]: reverse of the hydrogenation of the C=C bond | 107
C=CCCc1ccco1 ⇌ C=CC=Cc1ccco1 + [H][H]: reverse of the hydrogenation of the C=C bond | 86
CC(O)C=Cc1ccco1 ⇌ C=CC=Cc1ccco1 + O: reverse of the addition of water to the C=C bond | 29
CC(Cl)C=Cc1ccco1 ⇌ C=CC=Cc1ccco1 + Cl: reverse of the addition of hydrogen chloride to the C=C bond | 51
C=CC=Cc1ccc(Cl)o1 + Cl ⇌ C=CC=Cc1ccco1 + ClCl: reverse of the chlorination of the aromatic ring | 111
C=C + CC=Cc1ccco1 ⇌ C=CC=Cc1ccco1 + C: reverse of the exchange of groups with methane | -39
C=CCC(O)CB(O)O ⇌ C=CCC=CB(O)O + O: reverse of the addition of water to the C=C bond | 52
C=CCCC(Br)B(O)O ⇌ C=CCC=CB(O)O + Br: reverse of the addition of hydrogen bromide to the C=C bond | 70
CC(O)CC=CB(O)O ⇌ C=CCC=CB(O)O + O: reverse of the addition of water to the C=C bond | 54
C=CCCCB(O)O ⇌ C=CCC=CB(O)O + [H][H]: reverse of the hydrogenation of the C=C bond | 111
OB(O)C=CCC(Br)CBr ⇌ C=CCC=CB(O)O + BrBr: reverse of the addition of bromine to the C=C bond | 125
C=CCC(Cl)CB(O)O ⇌ C=CCC=CB(O)O + Cl: reverse of the addition of hydrogen chloride to the C=C bond | 66
OB(O)C=CCC1CC=CCC1 ⇌ C=CCC=CB(O)O + C=CC=C: reverse of the Diels-Alder reaction with 1,3-butadiene | 169
CCCC=CB(O)O ⇌ C=CCC=CB(O)O + [H][H]: reverse of the hydrogenation of the C=C bond | 128
C=CCC=CC(N)=O ⇌ C=CCC=CC#N + O: reverse of the addition of water to the C≡N bond | 73
C=CCC(Br)C(Br)C#N ⇌ C=CCC=CC#N + BrBr: reverse of the addition of bromine to the C=C bond | 88
C=CCCCC#N ⇌ C=CCC=CC#N + [H][H]: reverse of the hydrogenation of the C=C bond | 121
C=CCC(Br)CC#N ⇌ C=CCC=CC#N + Br: reverse of the addition of hydrogen bromide to the C=C bond | 67
CC(Cl)CC=CC#N ⇌ C=CCC=CC#N + Cl: reverse of the addition of hydrogen chloride to the C=C bond | 76
C=CC(Cl)C=CC#N + Cl ⇌ C=CCC=CC#N + ClCl: reverse of the chlorination of a saturated carbon | 117
C=CC + CC=CC#N ⇌ C=CCC=CC#N + C: reverse of the exchange of groups with methane | -6
N#CC=CCCCBr ⇌ C=CCC=CC#N + Br: reverse of the addition of hydrogen bromide to the C=C bond | 73
C=CC(N)=O + C=CCC ⇌ C=CCC=CC(N)=O + C: reverse of the exchange of groups with methane | -24
C=CC(Cl)C=CC(N)=O + Cl ⇌ C=CCC=CC(N)=O + ClCl: reverse of the chlorination of a saturated carbon | 119
C=CCC(Br)C(Br)C(N)=O ⇌ C=CCC=CC(N)=O + BrBr: reverse of the addition of bromine to the C=C bond | 107
CC(Cl)CC=CC(N)=O ⇌ C=CCC=CC(N)=O + Cl: reverse of the addition of hydrogen chloride to the C=C bond | 73
NC(=O)C=CCCCCl ⇌ C=CCC=CC(N)=O + Cl: reverse of the addition of hydrogen chloride to the C=C bond | 66
CCCC=CC(N)=O ⇌ C=CCC=CC(N)=O + [H][H]: reverse of the hydrogenation of the C=C bond | 127
C=CCC=CC + NC=O ⇌ C=CCC=CC(N)=O + C: reverse of the exchange of groups with methane | -39
NC(=O)C=CCC(Br)CBr ⇌ C=CCC=CC(N)=O + BrBr: reverse of the addition of bromine to the C=C bond | 126
CC(O)CC=CC1CC1 ⇌ C=CCC=CC1CC1 + O: reverse of the addition of water to the C=C bond | 55
C=CC + CC=CC1CC1 ⇌ C=CCC=CC1CC1 + C: reverse of the exchange of groups with methane | -9
C=CCC=CCCC ⇌ C=CCC=CC1CC1 + [H][H]: reverse of the opening of the three-membered ring with hydrogen | 152
C=CCCC(Cl)C1CC1 ⇌ C=CCC=CC1CC1 + Cl: reverse of the addition of hydrogen chloride to the C=C bond | 71
C=CCC1CC=CCC1C1CC1 ⇌ C=CCC=CC1CC1 + C=CC=C: reverse of the Diels-Alder reaction with 1,3-butadiene | 166
C=CCC(Br)CC1CC1 ⇌ C=CCC=CC1CC1 + Br: reverse of the addition of hydrogen bromide to the C=C bond | 76
C=CCC=CC1(Cl)CC1 + Cl ⇌ C=CCC=CC1CC1 + ClCl: reverse of the chlorination of a saturated carbon | 120
C=CCC(Br)C(Br)C1CC1 ⇌ C=CCC=CC1CC1 + BrBr: reverse of the addition of bromine to the C=C bond | 128